# Proton affinities, calculated (gas phase, 298.15 K, from a machine-learned potential, ±0.5 kcal/mol)

## CC(C)(C)c1ncc(F)cn1

ion formed: atom | proton affinity (kcal/mol)
CC(C)(C)c1ncc(F)c[nH+]1: N | 216.1

## CC(C)(C)c1ncc(N)cn1

CC(C)(C)c1ncc(N)c[nH+]1: N | 227.5
CC(C)(C)c1ncc([NH3+])cn1: N | 200.8

## CC(C)(C)c1ncc(O)cn1

CC(C)(C)c1ncc(O)c[nH+]1: N | 222.5
CC(C)(C)c1ncc([OH2+])cn1: O | 168.3

## CC(C)(C)c1ncc(S(C)(=O)=O)cn1

CC(C)(C)c1ncc(S(C)(=O)=O)c[nH+]1: N | 214.8
CC(C)(C)c1ncc(S(C)(=O)=[OH+])cn1: O | 191.1

## CC(C)(C)c1ncc(S)cn1

CC(C)(C)c1ncc(S)c[nH+]1: N | 220.1
CC(C)(C)c1ncc([SH2+])cn1: S | 180.9

## CC(C)c1cnc(Br)nc1

CC(C)c1cnc(Br)[nH+]c1: N | 214.1